**Isomers of C7H12F3N (computed, isolated molecules, 298.15 K, ±0.009 eV)**

isomer                          relative enthalpy (eV)
CC(C)(C)[N@@]1C[C@H]1C(F)(F)F   0.311
CC(C)(C)[N@@]1C[C@@H]1C(F)(F)F  0.000